# Computed electron affinities of radicals (isolated molecules, 298.15 K, ±0.5 kcal/mol)

{"radical": "[C]#Cc1c[nH]c2cc(OC(C)=O)ccc12", "anion": "[C-]#Cc1c[nH]c2cc(OC(C)=O)ccc12", "electron_affinity_kcal_per_mol": 66.0}
{"radical": "C#CC1=C[N]c2cc(OC(C)=O)ccc21", "anion": "C#Cc1c[n-]c2cc(OC(C)=O)ccc12", "electron_affinity_kcal_per_mol": 66.3}
{"radical": "C#Cc1c[nH]c2cc(OC([CH2])=O)ccc12", "anion": "C#Cc1c[nH]c2cc(OC([CH2-])=O)ccc12", "electron_affinity_kcal_per_mol": 51.8}
{"radical": "O=C[C]1CSC(O)C1", "anion": "O=C[C-]1CSC(O)C1", "electron_affinity_kcal_per_mol": 51.1}
{"radical": "[NH]C(=O)C(N)C(=O)NCC1CC1", "anion": "[NH-]C(=O)C(N)C(=O)NCC1CC1", "electron_affinity_kcal_per_mol": 78.1}
{"radical": "N[C](C(N)=O)C(=O)NCC1CC1", "anion": "NC(=O)[C-](N)C(=O)NCC1CC1", "electron_affinity_kcal_per_mol": 42.5}
{"radical": "[NH]C(C(N)=O)C(=O)NCC1CC1", "anion": "[NH-]C(C(N)=O)C(=O)NCC1CC1", "electron_affinity_kcal_per_mol": 43.4}
{"radical": "NC(=O)C(N)C(=O)[N]CC1CC1", "anion": "NC(=O)C(N)C(=O)[N-]CC1CC1", "electron_affinity_kcal_per_mol": 80.3}